Reaction enthalpies from bond strengths, computed (gas phase, 298.15 K, bond dissociation enthalpies in kJ/mol, ±1.8 kJ/mol):

Oc1ncsn1 + methane, C -> COc1ncsn1 + hydrogen, [H][H]; broken O-H in Oc1ncsn1 391.5, C-H in methane, C 438.0; formed O-C in COc1ncsn1 299.6, H-H in hydrogen, [H][H] 435.4; ΔH 829.5 - 735.0 = 94.5 kJ/mol